Calculated conformers of C=C[C@H]1O[C@@H]1NC(C)=O (isolated molecules, atoms numbered as in the SMILES, hydrogens last, from a machine-learned potential, ±0.1 kcal/mol):

| conformer | shape | relative energy (kcal/mol) |
| --- | --- | --- |
| 1 | C1-C2-C3-O4 141°; O4-C5-N6-C7 117°; C5-N6-C7-C8 -174° | 0.00 |
| 2 | C1-C2-C3-O4 -2°; O4-C5-N6-C7 122°; C5-N6-C7-C8 -175° | 0.25 |
| 3 | C1-C2-C3-O4 0°; O4-C5-N6-C7 89°; C5-N6-C7-C8 12° | 1.05 |
| 4 | C1-C2-C3-O4 1°; O4-C5-N6-C7 -142°; C5-N6-C7-C8 178° | 1.35 |
| 5 | C1-C2-C3-O4 -106°; O4-C5-N6-C7 126°; C5-N6-C7-C8 -171° | 1.98 |